Calculated heats of reaction (isolated molecules, 298.15 K, machine-learned potential, ±0.03 eV)

{"reaction": "C=CCC(C=O)=NO + hydroxylamine (NO) = C=CCC(C=NO)=NO + water (O)", "heat_of_reaction_ev": -0.603, "delta_g_ev": -0.536}
{"reaction": "C=CCC(C=O)=NO + chlorine (ClCl) = C=CC(Cl)C(C=O)=NO + hydrogen chloride (Cl)", "heat_of_reaction_ev": -1.076, "delta_g_ev": -1.043}
{"reaction": "C=CCC(C=O)=NO + methylamine (CN) = C=CCC(C=NC)=NO + water (O)", "heat_of_reaction_ev": -0.287, "delta_g_ev": -0.227}
{"reaction": "C=CCC(C=O)=NO + hydrogen bromide (Br) = CC(Br)CC(C=O)=NO", "heat_of_reaction_ev": -0.841, "delta_g_ev": -0.353}
{"reaction": "C=CCC(C=O)=NO + bromine (BrBr) = O=CC(CC(Br)CBr)=NO", "heat_of_reaction_ev": -1.204, "delta_g_ev": -0.694}
{"reaction": "C=CCC(C=O)=NO + 1,3-butadiene (C=CC=C) = O=CC(CC1CC=CCC1)=NO", "heat_of_reaction_ev": -1.760, "delta_g_ev": -1.102}
{"reaction": "C=CCC(C=O)=NO + hydrogen ([H][H]) = CCCC(C=O)=NO", "heat_of_reaction_ev": -1.341, "delta_g_ev": -0.969}
{"reaction": "C=CCC(C=O)=NO + methane (C) = propene (C=CC) + CC(C=O)=NO", "heat_of_reaction_ev": 0.046, "delta_g_ev": -0.048}
{"reaction": "C#CC1COC(C(N)=O)C1 + chlorine (ClCl) = C#CC1COC(C(N)=O)C1Cl + hydrogen chloride (Cl)", "heat_of_reaction_ev": -1.209, "delta_g_ev": -1.174}
{"reaction": "C#CC1COC(C(N)=O)C1 + chlorine (ClCl) = C#CC1CC(C(N)=O)OC1Cl + hydrogen chloride (Cl)", "heat_of_reaction_ev": -1.458, "delta_g_ev": -1.423}
{"reaction": "C#CC1COC(C(N)=O)C1 + methane (C) = acetylene (C#C) + CC1COC(C(N)=O)C1", "heat_of_reaction_ev": 0.251, "delta_g_ev": 0.252}
{"reaction": "C#CC1COC(C(N)=O)C1 + water (O) = C#CC1COC(C(=O)O)C1 + ammonia (N)", "heat_of_reaction_ev": 0.178, "delta_g_ev": 0.191}
{"reaction": "C#CC1COC(C(N)=O)C1 + methane (C) = C#CC1COC(C)C1 + formamide (NC=O)", "heat_of_reaction_ev": 0.384, "delta_g_ev": 0.284}
{"reaction": "C#CC1COC(C(N)=O)C1 + hydrogen ([H][H]) = C=CC1COC(C(N)=O)C1", "heat_of_reaction_ev": -1.784, "delta_g_ev": -1.402}
{"reaction": "[C-]#[N+]CS(C)(=O)=O = CS(=O)(=O)CC#N", "heat_of_reaction_ev": -1.033, "delta_g_ev": -1.022}
{"reaction": "[C-]#[N+]CS(C)(=O)=O + chlorine (ClCl) = [C-]#[N+]CS(=O)(=O)CCl + hydrogen chloride (Cl)", "heat_of_reaction_ev": -0.971, "delta_g_ev": -0.941}
{"reaction": "[C-]#[N+]CS(C)(=O)=O + chlorine (ClCl) = [C-]#[N+]C(Cl)S(C)(=O)=O + hydrogen chloride (Cl)", "heat_of_reaction_ev": -0.954, "delta_g_ev": -0.929}